Computed conformers of C[C@@H](CCCCc1cccnc1)OB(O)c1nncs1 (isolated molecules, atoms numbered as in the SMILES, hydrogens last, ±0.1 kcal/mol):

conformer,shape,energy above the lowest (kcal/mol)
1,C1-C2-C3-C4 175°; C2-C3-C4-C5 59°; C3-C4-C5-C6 175°; C4-C5-C6-C7 -65°; C5-C6-C7-C8 103°,0.00
2,C1-C2-C3-C4 -66°; C2-C3-C4-C5 -176°; C3-C4-C5-C6 -179°; C4-C5-C6-C7 179°; C5-C6-C7-C8 83°,2.16
3,C1-C2-C3-C4 -176°; C2-C3-C4-C5 -178°; C3-C4-C5-C6 -180°; C4-C5-C6-C7 -62°; C5-C6-C7-C8 101°,2.46
4,C1-C2-C3-C4 -62°; C2-C3-C4-C5 94°; C3-C4-C5-C6 70°; C4-C5-C6-C7 -178°; C5-C6-C7-C8 82°,4.08
5,C1-C2-C3-C4 175°; C2-C3-C4-C5 53°; C3-C4-C5-C6 56°; C4-C5-C6-C7 172°; C5-C6-C7-C8 -94°,6.00